Isomers of C14H15ClN6O2, calculated (gas phase, 298.15 K, machine-learned potential, ±0.3 kcal/mol):

{"isomer": "C=C[C@H]1CN[C@](C#Cn2nnc3c2[C@@H](/C=N\\O)C3)(C(N)=O)[C@@H]1Cl", "enthalpy_above_the_lowest_of_these_kcal_per_mol": 0.0}
{"isomer": "C=C[C@H]1CN[C@](C#Cn2nnc3c2[C@@H](/C=N/O)C3)(C(N)=O)[C@@H]1Cl", "enthalpy_above_the_lowest_of_these_kcal_per_mol": 1.9}
{"isomer": "C=C[C@H]1CN[C@](C#Cn2nnc3c2[C@@H](/C=N\\O)C3)(C(N)=O)[C@H]1Cl", "enthalpy_above_the_lowest_of_these_kcal_per_mol": 2.6}
{"isomer": "C=C[C@H]1CN[C@](C#Cn2nnc3c2[C@H](/C=N/O)C3)(C(N)=O)[C@H]1Cl", "enthalpy_above_the_lowest_of_these_kcal_per_mol": 3.2}